## Reaction energies, calculated (gas phase, 298.15 K, ±0.04 eV)

| reaction | reaction enthalpy (eV) | ΔG (eV) |
| --- | --- | --- |
| COP(=O)(OC)OCC(=O)NCC(F)(F)F + C → CC(F)(F)F + CNC(=O)COP(=O)(OC)OC | 0.061 | -0.076 |
| COP(=O)(OC)OCC(=O)NC[N+](=O)[O-] + O → CO + COP(=O)(O)OCC(=O)NC[N+](=O)[O-] | 0.050 | 0.034 |
| COc1ccc(CC(=O)NCB(O)O)cc1 + ClCl → O=C(Cc1ccc(OCCl)cc1)NCB(O)O + Cl | -1.223 | -1.180 |